Computed acidities (isolated molecules, 298.15 K, machine-learned potential, ±3 kJ/mol):

**CC(=O)ON1CCN(O)CC1**

| ion formed | atom | deprotonation enthalpy (kJ/mol) |
| --- | --- | --- |
| CC(=O)ON1CCN([O-])CC1 | O | 1533.4 |
| [CH2-]C(=O)ON1CCN(O)CC1 | C | 1551.0 |

**CS(=O)(=O)OCCC1CC1**

| ion formed | atom | deprotonation enthalpy (kJ/mol) |
| --- | --- | --- |
| [CH2-]S(=O)(=O)OCCC1CC1 | C | 1518.0 |

**CC(=O)OC(CO)NC(=O)c1ccccc1**

| ion formed | atom | deprotonation enthalpy (kJ/mol) |
| --- | --- | --- |
| CC(=O)OC(CO)[N-]C(=O)c1ccccc1 | N | 1420.7 |
| [CH2-]C(=O)OC(CO)NC(=O)c1ccccc1 | C | 1475.1 |
| CC(=O)OC(C[O-])NC(=O)c1ccccc1 | O | 1501.4 |

**O=C(CCC(=O)C(F)(F)F)c1cccs1**

| ion formed | atom | deprotonation enthalpy (kJ/mol) |
| --- | --- | --- |
| O=C(C[CH-]C(=O)C(F)(F)F)c1cccs1 | C | 1418.0 |
| O=C([CH-]CC(=O)C(F)(F)F)c1cccs1 | C | 1451.6 |

**C=Cc1cccc2cc(Cc3ccccc3)[nH]c12**

| ion formed | atom | deprotonation enthalpy (kJ/mol) |
| --- | --- | --- |
| C=Cc1cccc2cc(Cc3ccccc3)[n-]c12 | N | 1439.5 |

**NN1C(=O)CC(=O)NC1=O**

| ion formed | atom | deprotonation enthalpy (kJ/mol) |
| --- | --- | --- |
| Nn1c(=O)[cH-]c(=O)[nH]c1=O | C | 1356.7 |
| NN1C(=O)CC(=O)[N-]C1=O | N | 1387.2 |
| [NH-]N1C(=O)CC(=O)NC1=O | N | 1523.4 |

**C=CC(CC#N)CC(C=C)c1ccc(C)cc1**

| ion formed | atom | deprotonation enthalpy (kJ/mol) |
| --- | --- | --- |
| C=CC([CH-]C#N)CC(C=C)c1ccc(C)cc1 | C | 1535.3 |